Distorted molecules, calculated positions (Å) and forces (kcal/mol/Å, ±0.2). Atoms in the order of the SMILES, hydrogens last

NCCC(=O)C(=O)CCl

Energy above the relaxed shape: 8.1 kcal/mol

Positions:
N1 0.567 1.404 0.812
C2 -0.871 1.574 0.581
C3 -1.561 0.289 0.382
C4 -0.747 -0.490 -0.632
O5 -1.009 -0.426 -1.842
C6 0.386 -1.337 -0.180
O7 0.414 -1.786 0.939
C8 1.499 -1.594 -1.145
Cl9 2.816 -2.580 -0.566
H10 0.703 0.917 1.688
H11 1.088 2.296 0.894
H12 -1.378 2.161 1.409
H13 -0.990 2.207 -0.333
H14 -1.524 -0.347 1.325
H15 -2.528 0.402 0.039
H16 1.070 -2.026 -2.078
H17 1.880 -0.625 -1.469

Forces:
N1 8.6 7.6 1.6
C2 0.9 73.1 12.3
C3 55.8 -65.4 37.0
C4 -37.0 19.0 -56.6
O5 12.5 -4.8 36.4
C6 27.9 -16.9 21.8
O7 -9.1 -1.5 10.2
C8 -13.8 9.0 -43.3
Cl9 -1.1 -2.1 5.1
H10 2.7 -2.0 1.2
H11 -18.7 -17.9 -4.0
H12 9.9 -13.9 -17.6
H13 2.7 -12.4 13.0
H14 -6.5 21.1 -21.6
H15 -44.7 5.1 -15.5
H16 6.9 1.7 16.0
H17 3.0 0.2 3.7

Bond to hydrogen, length, relaxed length, force on H away from its neighbour:
N1–H10 1.011 1.013 2.4
N1–H11 1.036 1.010 -25.1
C2–H12 1.135 1.093 -24.5
C2–H13 1.118 1.091 -17.9
C3–H14 1.138 1.089 -29.9
C3–H15 1.032 1.087 47.6
C8–H16 1.114 1.086 -16.7
C8–H17 1.090 1.088 0.1

CC(=O)NC[C@@H](Cc1ccccc1)N=O

Energy above the relaxed shape: 127.5 kcal/mol

Positions:
C1 4.059 -1.369 -0.237
C2 2.717 -0.778 -0.042
O3 2.142 -0.973 0.899
N4 2.371 -0.066 -1.105
C5 0.906 0.404 -1.136
C6 -0.145 -0.526 -1.206
C7 -1.454 -0.078 -1.148
C8 -1.969 0.473 0.256
C9 -2.843 1.203 0.506
C10 -3.240 1.771 1.806
C11 -2.549 1.235 2.870
C12 -1.542 0.333 2.650
C13 -1.243 -0.020 1.396
N14 -0.101 -1.061 -2.735
O15 0.685 -0.720 -3.428
H16 4.627 -1.115 -1.255
H17 4.097 -2.490 -0.345
H18 4.764 -1.213 0.538
H19 2.858 -0.069 -1.944
H20 0.747 0.859 -0.141
H21 0.882 1.275 -1.898
H22 0.001 -1.469 -0.710
H23 -1.764 0.730 -1.787
H24 -2.222 -0.792 -1.432
H25 -3.393 1.754 -0.405
H26 -4.070 2.371 1.788
H27 -2.941 1.531 3.868
H28 -1.032 -0.103 3.682
H29 -0.344 -0.789 1.311

Forces:
C1 74.4 -46.7 -79.1
C2 154.4 2.2 -166.7
O3 -140.4 -28.1 194.3
N4 -117.6 35.9 2.7
C5 92.2 103.0 35.8
C6 55.8 -81.3 -86.4
C7 -144.0 63.8 55.4
C8 326.6 -272.5 -56.8
C9 -333.3 319.6 21.1
C10 64.2 -80.2 -42.1
C11 -71.6 54.8 25.7
C12 34.6 -29.4 98.4
C13 74.1 -71.2 -22.7
N14 -182.3 -104.3 117.6
O15 162.5 81.5 -118.5
H16 -29.9 1.8 47.8
H17 -20.4 20.2 8.4
H18 8.5 14.5 21.6
H19 21.2 -5.0 -29.2
H20 11.7 9.8 -8.9
H21 -6.9 -37.4 24.1
H22 6.8 -5.2 12.6
H23 17.4 15.8 -18.6
H24 9.4 -18.7 0.3
H25 18.7 -30.6 42.1
H26 -37.4 34.6 12.4
H27 20.0 -8.9 -12.8
H28 -22.6 21.8 -74.1
H29 -46.2 40.2 -4.2

Bond to hydrogen, length, relaxed length, force on H away from its neighbour:
C1–H16 1.193 1.088 -54.6
C1–H17 1.127 1.088 -21.6
C1–H18 1.059 1.087 23.6
N4–H19 0.970 1.003 35.9
C5–H20 1.106 1.088 -5.7
C5–H21 1.158 1.088 -43.9
C6–H22 1.075 1.093 11.3
C7–H23 1.076 1.093 17.9
C7–H24 1.086 1.092 5.6
C9–H25 1.198 1.083 -54.7
C10–H26 1.024 1.081 50.4
C11–H27 1.112 1.081 -20.9
C12–H28 1.231 1.081 -79.2
C13–H29 1.186 1.082 -60.8